Enthalpies of isomers, computed (isolated molecules, 298.15 K, ±0.5 kcal/mol)

C10H10F3NO:

isomer: enthalpy above the lowest of these (kcal/mol)
COc1ccc(/C=N\CC(F)(F)F)cc1: 5.5
COc1ccc(/C=N/CC(F)(F)F)cc1: 0.0

C11H14:

c1ccc(CCC2CC2)cc1: 11.4
CCc1cccc(C2CC2)c1: 8.8
C=CCc1cccc(CC)c1: 3.4
C=Cc1cccc(C(C)C)c1: 0.4
CC(C)/C=C/c1ccccc1: 0.0

C9H13OP:

C[C@H](O)[P@@](C)c1ccccc1: 2.6
CCC[P@H]Oc1ccccc1: 0.0